# Proton affinities, computed (gas phase, 298.15 K, from a machine-learned potential, ±2 kJ/mol)

## CSCNC(=O)NCC(N)=O

ion formed             atom  proton affinity (kJ/mol)
CSCNC(=[OH+])NCC(N)=O  O     945.1
C[SH+]CNC(=O)NCC(N)=O  S     875.3

## CSCCCC(=O)N=[N+]=[N-]

ion formed                 atom  proton affinity (kJ/mol)
C[SH+]CCCC(=O)N=[N+]=[N-]  S     870.3
CSCCCC(=[OH+])N=[N+]=[N-]  O     870.1

## OCCC(Br)CCc1ccco1

ion formed              atom  proton affinity (kJ/mol)
[OH2+]CCC(Br)CCc1ccco1  O     845.0

## NC(C=O)C(=O)NCO

ion formed            atom  proton affinity (kJ/mol)
[NH3+]C(C=O)C(=O)NCO  N     892.2
NC(C=O)C(=[OH+])NCO   O     874.3

## NC1CCN(C=O)C(=O)C1

ion formed               atom  proton affinity (kJ/mol)
NC1CCN(C=O)C(=[OH+])C1   O     887.5
NC1CCN(C=[OH+])C(=O)C1   O     877.5
[NH3+]C1CCN(C=O)C(=O)C1  N     875.5

## CC#Cc1cnco1

ion formed       atom  proton affinity (kJ/mol)
CC#Cc1c[nH+]co1  N     893.4

## COC1COSC1Cc1cc(Cc2ncno2)c(C(=O)O)cn1

ion formed                                atom  proton affinity (kJ/mol)
COC1COSC1Cc1cc(Cc2ncno2)c(C(=O)O)c[nH+]1  N     963.8
COC1COSC1Cc1cc(Cc2[nH+]cno2)c(C(=O)O)cn1  N     911.0
COC1CO[SH+]C1Cc1cc(Cc2ncno2)c(C(=O)O)cn1  S     866.1
COC1COSC1Cc1cc(Cc2nc[nH+]o2)c(C(=O)O)cn1  N     854.4

## CC(=O)CC(=O)OC(=O)CBr

ion formed                 atom  proton affinity (kJ/mol)
CC(=O)CC(=[OH+])OC(=O)CBr  O     848.5
CC(=[OH+])CC(=O)OC(=O)CBr  O     847.1
CC(=O)CC(=O)OC(=[OH+])CBr  O     829.9

## NCCNC(=O)NCc1ccccc1

ion formed                atom  proton affinity (kJ/mol)
[NH3+]CCNC(=O)NCc1ccccc1  N     999.4

## CC(=O)Oc1nc2ccc(N(C)C)cc2[nH]1

ion formed                          atom  proton affinity (kJ/mol)
CC(=O)Oc1[nH]c2cc(N(C)C)ccc2[nH+]1  N     985.6
CC(=O)Oc1nc2ccc([NH+](C)C)cc2[nH]1  N     960.6

## Clc1ncsn1

ion formed     atom  proton affinity (kJ/mol)
Clc1nsc[nH+]1  N     837.8
Clc1ncs[nH+]1  N     818.5